## Calculated reaction enthalpies from bond strengths (isolated molecules, 298.15 K, bond dissociation enthalpies in kJ/mol, ±2 kJ/mol)

CSC1CCC(=O)C(N(C)C)C1 + [H][H] (hydrogen) -> CN(C)C1CC(S)CCC1=O + C (methane)
Broken: S-C in CSC1CCC(=O)C(N(C)C)C1 303.7, H-H in [H][H] (hydrogen) 435.4
Formed: S-H in CN(C)C1CC(S)CCC1=O 367.4, C-H in C (methane) 438.0
ΔH = 739.1 - 805.4 = -66.3 kJ/mol

CSC1CCC(=O)CC1 + OO (hydrogen peroxide) -> CSC1CCC(=O)C(O)C1 + O (water)
Broken: C-H in CSC1CCC(=O)CC1 383.2, O-O in OO (hydrogen peroxide) 209.5
Formed: C-O in CSC1CCC(=O)C(O)C1 375.8, H-O in O (water) 496.4
ΔH = 592.7 - 872.2 = -279.5 kJ/mol

N#CC1CC(CN)CCC1=O + BrBr (bromine) -> N#CC1CC(Br)CCC1=O + NCBr
Broken: C-C in N#CC1CC(CN)CCC1=O 346.2, Br-Br in BrBr (bromine) 192.5
Formed: C-Br in N#CC1CC(Br)CCC1=O 295.6, C-Br in NCBr 285.1
ΔH = 538.7 - 580.7 = -42.0 kJ/mol